# Computed bonds broken and formed (gas phase, 298.15 K, bond dissociation enthalpies in kcal/mol, ±0.5 kcal/mol)

O=C(CC1CC1)NCO + OO -> OCC1CC1 + O=C(O)NCO: ΔH -65.5 kcal/mol
  broken: C-C in O=C(CC1CC1)NCO 86.9, O-O in OO 50.1
  formed: C-O in OCC1CC1 91.9, C-O in O=C(O)NCO 110.6